## Vibrations of C[C@H]([C@H](O)c1c[nH]c(CC(=O)c2csnc2CCO)n1)S(C)(=O)=O, C14H19N3O5S2, calculated (gas phase, harmonic)

Frequencies (harmonic, cm-1): 13, 15, 27, 37, 46, 59, 71, 84, 95, 131, 146, 164, 174, 178, 198, 207, 223, 241, 248, 267, 280, 291, 301, 317, 353, 355, 384, 393, 440, 480, 486, 502, 513, 522, 533, 573, 578, 584, 593, 615, 660, 677, 689, 704, 722, 761, 771, 787, 820, 834, 844, 858, 891, 899, 910, 940, 954, 972, 978, 994, 1011, 1020, 1035, 1064, 1071, 1104, 1108, 1114, 1143, 1160, 1167, 1185, 1220, 1235, 1245, 1259, 1268, 1276, 1295, 1303, 1343, 1351, 1354, 1360, 1368, 1390, 1395, 1403, 1417, 1440, 1451, 1457, 1461, 1464, 1466, 1480, 1488, 1499, 1509, 1511, 1542, 1570, 1617, 1729, 3023, 3032, 3053, 3058, 3064, 3076, 3077, 3093, 3107, 3136, 3142, 3161, 3168, 3190, 3223, 3295, 3649, 3690, 3794
Zero-point energy: 883.8 kJ/mol
Entropy at 298.15 K (vibrations below 60 cm^-1 counted as 60): 687.8 J/(mol K)
Rotational constants (GHz): 0.495, 0.084, 0.080